**Conformers, calculated (isolated molecules, atoms numbered as in the SMILES, hydrogens last, from a machine-learned potential, ±0.1 kcal/mol)**

CC(C)c1cccc(/C=C\CCO)c1

| conformer | shape | ΔE (kcal/mol) |
| --- | --- | --- |
| 1 | C1-C2-C4-C5 67°; C7-C8-C9-C10 143°; C9-C10-C11-C12 110°; C10-C11-C12-O13 -62°; C11-C12-O13-H31 57° | 0.00 |
| 2 | C1-C2-C4-C5 120°; C7-C8-C9-C10 -137°; C9-C10-C11-C12 118°; C10-C11-C12-O13 -65°; C11-C12-O13-H31 47° | 0.80 |
| 3 | C1-C2-C4-C5 63°; C7-C8-C9-C10 -43°; C9-C10-C11-C12 -120°; C10-C11-C12-O13 65°; C11-C12-O13-H31 -47° | 0.98 |
| 4 | C1-C2-C4-C5 119°; C7-C8-C9-C10 44°; C9-C10-C11-C12 119°; C10-C11-C12-O13 -66°; C11-C12-O13-H31 48° | 1.00 |
| 5 | C1-C2-C4-C5 116°; C7-C8-C9-C10 -45°; C9-C10-C11-C12 118°; C10-C11-C12-O13 -68°; C11-C12-O13-H31 177° | 1.58 |

CC(=O)N[C@@]1(F)CCN[C@@H](S(=O)(=O)Nc2nnc(O)s2)[C@H]1C(N)=O

| conformer | shape | ΔE (kcal/mol) |
| --- | --- | --- |
| 1 | C1-C2-N4-C5 178°; C2-N4-C5-F6 -67°; N9-C10-S11-O12 12°; C10-S11-N14-C15 67°; S11-N14-C15-N16 -26°; N4 on C5 equatorial; F6 on C5 axial; S11 on C10 equatorial; C22 on C21 axial; hydrogen bond N4-H···O24 2.06 Å; hydrogen bond N9-H···N16 2.23 Å; hydrogen bond N23-H···N9 2.08 Å | 0.00 |
| 2 | C1-C2-N4-C5 13°; C2-N4-C5-F6 55°; N9-C10-S11-O12 -81°; C10-S11-N14-C15 63°; S11-N14-C15-N16 -122°; N4 on C5 equatorial; F6 on C5 axial; S11 on C10 equatorial; C22 on C21 axial; hydrogen bond N23-H···N9 2.22 Å | 1.50 |
| 3 | C1-C2-N4-C5 -8°; C2-N4-C5-F6 -56°; N9-C10-S11-O12 -47°; C10-S11-N14-C15 -80°; S11-N14-C15-N16 148°; N4 on C5 equatorial; F6 on C5 axial; S11 on C10 equatorial; C22 on C21 axial; hydrogen bond N23-H···N9 2.10 Å | 1.66 |
| 4 | C1-C2-N4-C5 -176°; C2-N4-C5-F6 -68°; N9-C10-S11-O12 -39°; C10-S11-N14-C15 93°; S11-N14-C15-N16 -38°; N4 on C5 equatorial; F6 on C5 axial; S11 on C10 equatorial; C22 on C21 axial; hydrogen bond N4-H···O24 2.02 Å; hydrogen bond N9-H···O12 2.27 Å; hydrogen bond N23-H···N9 2.04 Å | 4.71 |
| 5 | C1-C2-N4-C5 167°; C2-N4-C5-F6 67°; N9-C10-S11-O12 55°; C10-S11-N14-C15 -75°; S11-N14-C15-N16 88°; N4 on C5 equatorial; F6 on C5 axial; S11 on C10 equatorial; C22 on C21 axial; hydrogen bond N23-H···N9 2.10 Å | 5.18 |

CC(=O)N[C@@]1(F)CCN[C@H](S(=O)(=O)Nc2nnc(O)s2)[C@H]1C(N)=O

| conformer | shape | ΔE (kcal/mol) |
| --- | --- | --- |
| 1 | C1-C2-N4-C5 -168°; C2-N4-C5-F6 61°; N9-C10-S11-O12 179°; C10-S11-N14-C15 -72°; S11-N14-C15-N16 143°; hydrogen bond N23-H···O3 2.21 Å | 0.00 |
| 2 | C1-C2-N4-C5 179°; C2-N4-C5-F6 -68°; N9-C10-S11-O12 -35°; C10-S11-N14-C15 -71°; S11-N14-C15-N16 40°; N4 on C5 equatorial; F6 on C5 axial; S11 on C10 axial; C22 on C21 axial; hydrogen bond N4-H···O24 2.06 Å; hydrogen bond N23-H···N9 2.11 Å | 0.75 |
| 3 | C1-C2-N4-C5 -165°; C2-N4-C5-F6 64°; N9-C10-S11-O12 179°; C10-S11-N14-C15 58°; S11-N14-C15-N16 -134°; N4 on C5 equatorial; F6 on C5 axial; S11 on C10 axial; C22 on C21 axial; hydrogen bond N23-H···O3 2.22 Å | 1.62 |
| 4 | C1-C2-N4-C5 171°; C2-N4-C5-F6 86°; N9-C10-S11-O12 -155°; C10-S11-N14-C15 79°; S11-N14-C15-N16 -43°; N4 on C5 equatorial; F6 on C5 axial; S11 on C10 axial; C22 on C21 axial | 2.32 |
| 5 | C1-C2-N4-C5 175°; C2-N4-C5-F6 60°; N9-C10-S11-O12 43°; C10-S11-N14-C15 85°; S11-N14-C15-N16 -41°; hydrogen bond N9-H···N16 2.11 Å; hydrogen bond N23-H···O13 2.21 Å | 4.23 |

O=C(Br)CC(=O)CO

| conformer | shape | ΔE (kcal/mol) |
| --- | --- | --- |
| 1 | O1-C2-C4-C5 114°; C2-C4-C5-O6 -41°; C4-C5-C7-O8 175°; C5-C7-O8-H13 7°; hydrogen bond O8-H···O6 2.08 Å | 0.00 |
| 2 | O1-C2-C4-C5 3°; C2-C4-C5-O6 102°; C4-C5-C7-O8 178°; C5-C7-O8-H13 1°; hydrogen bond O8-H···O6 2.06 Å | 0.04 |
| 3 | O1-C2-C4-C5 -10°; C2-C4-C5-O6 -112°; C4-C5-C7-O8 -2°; C5-C7-O8-H13 -82° | 0.55 |
| 4 | O1-C2-C4-C5 13°; C2-C4-C5-O6 -120°; C4-C5-C7-O8 18°; C5-C7-O8-H13 -158° | 1.10 |

C#C[C@@](C)(CC(C)(C)C)[C@]1(Cl)COCSC1

| conformer | shape | ΔE (kcal/mol) |
| --- | --- | --- |
| 1 | C2-C3-C5-C6 -77°; C3-C5-C6-C7 -76°; C2-C3-C10-Cl11 176°; C3 on C10 equatorial; Cl11 on C10 axial | 0.00 |
| 2 | C2-C3-C5-C6 -30°; C3-C5-C6-C7 -167°; C2-C3-C10-Cl11 -61°; C3 on C10 equatorial; Cl11 on C10 axial | 1.45 |
| 3 | C2-C3-C5-C6 -31°; C3-C5-C6-C7 -166°; C2-C3-C10-Cl11 63°; C3 on C10 equatorial; Cl11 on C10 axial | 1.98 |
| 4 | C2-C3-C5-C6 -76°; C3-C5-C6-C7 52°; C2-C3-C10-Cl11 54°; C3 on C10 equatorial; Cl11 on C10 axial | 2.21 |
| 5 | C2-C3-C5-C6 -74°; C3-C5-C6-C7 -75°; C2-C3-C10-Cl11 -68°; C3 on C10 equatorial; Cl11 on C10 axial | 2.60 |

OC/C(O)=C/F

| conformer | shape | ΔE (kcal/mol) |
| --- | --- | --- |
| 1 | H7-O1-C2-C3 -56°; O1-C2-C3-O4 62°; C2-C3-O4-H10 -177° | 0.00 |
| 2 | H7-O1-C2-C3 69°; O1-C2-C3-O4 -172°; C2-C3-O4-H10 -178° | 1.08 |
| 3 | H7-O1-C2-C3 179°; O1-C2-C3-O4 179°; C2-C3-O4-H10 180° | 1.52 |
| 4 | H7-O1-C2-C3 164°; O1-C2-C3-O4 -49°; C2-C3-O4-H10 27°; hydrogen bond O4-H···O1 2.18 Å | 2.72 |
| 5 | H7-O1-C2-C3 64°; O1-C2-C3-O4 -172°; C2-C3-O4-H10 12° | 5.63 |